Computed geometry (gas phase, Å, at the energy minimum)

**COC[C@H](CO)Cc1ccc(C#N)cc1, C12H15NO2**

30
C12H15NO2
C 1.737 -1.814 -3.727
O 1.301 -1.457 -2.433
C 1.379 -0.058 -2.219
C 0.899 0.265 -0.815
C 1.743 -0.452 0.238
O 1.473 -1.839 0.318
C -0.600 -0.031 -0.663
C -1.142 0.410 0.667
C -1.158 -0.462 1.757
C -1.626 -0.044 2.994
C -2.085 1.265 3.156
C -2.569 1.705 4.432
N -2.959 2.065 5.462
C -2.074 2.148 2.075
C -1.604 1.715 0.844
H 1.110 -1.347 -4.490
H 2.775 -1.510 -3.888
H 1.661 -2.894 -3.810
H 0.766 0.461 -2.966
H 2.418 0.272 -2.346
H 1.057 1.340 -0.674
H 1.530 -0.044 1.225
H 2.803 -0.272 0.027
H 1.524 -2.176 -0.583
H -0.763 -1.099 -0.794
H -1.138 0.484 -1.462
H -0.785 -1.469 1.631
H -1.637 -0.721 3.836
H -2.434 3.158 2.206
H -1.603 2.399 0.005

Rotational constants (GHz): 1.915, 0.242, 0.228

**COC[C@H](CO)OC(F)(F)F, C5H9F3O3**

20
C5H9F3O3
C -2.115 0.759 -2.083
O -1.648 0.382 -0.806
C -0.269 0.108 -0.825
C 0.134 -0.225 0.595
C -0.010 0.940 1.551
O 0.785 2.042 1.162
O 1.542 -0.575 0.569
C 1.824 -1.859 0.803
F 3.130 -2.026 0.704
F 1.226 -2.683 -0.066
F 1.441 -2.255 2.023
H -1.599 1.656 -2.437
H -3.177 0.967 -1.991
H -1.965 -0.045 -2.809
H -0.046 -0.742 -1.478
H 0.299 0.977 -1.172
H -0.452 -1.069 0.959
H 0.241 0.607 2.560
H -1.044 1.275 1.535
H 1.703 1.766 1.204

Rotational constants (GHz): 1.620, 0.643, 0.529

**COC[C@H](F)CO, C4H9FO2**

16
C4H9FO2
C 2.304 0.201 0.968
O 1.192 0.599 0.199
C -0.015 0.124 0.747
C -1.116 0.554 -0.195
F -2.335 0.299 0.438
C -1.119 -0.191 -1.509
O -1.287 -1.582 -1.325
H 2.398 -0.888 0.989
H 2.222 0.568 1.995
H 3.187 0.630 0.504
H -0.195 0.559 1.735
H -0.004 -0.966 0.837
H -1.050 1.628 -0.372
H -1.905 0.219 -2.148
H -0.158 -0.045 -1.997
H -2.121 -1.710 -0.868

Rotational constants (GHz): 4.223, 1.550, 1.305

**COC[C@H]([SiH3])CO, C4H12O2Si**

19
C4H12O2Si
C -0.421 1.558 -2.305
O 0.086 0.478 -1.551
C -0.595 0.338 -0.313
C 0.016 -0.798 0.484
Si -0.909 -1.035 2.105
C 1.507 -0.580 0.739
O 2.302 -0.750 -0.418
H -0.295 2.503 -1.769
H -1.483 1.415 -2.523
H 0.135 1.595 -3.236
H -1.659 0.156 -0.508
H -0.514 1.279 0.248
H -0.097 -1.727 -0.085
H -0.372 -2.213 2.812
H -2.350 -1.230 1.845
H -0.742 0.157 2.964
H 1.881 -1.302 1.465
H 1.652 0.420 1.167
H 1.860 -0.265 -1.122

Rotational constants (GHz): 2.782, 1.327, 0.948

**COCCC(CO)CO, C6H14O3**

23
C6H14O3
C -0.243 2.692 1.120
O -0.691 1.449 0.616
C -0.233 1.231 -0.715
C -0.748 -0.098 -1.231
C -0.183 -1.398 -0.638
C -0.642 -1.709 0.786
O -0.029 -0.908 1.788
C 1.331 -1.543 -0.781
O 2.082 -0.654 0.028
H -0.609 2.782 2.138
H -0.640 3.514 0.519
H 0.848 2.744 1.116
H -0.623 2.035 -1.348
H 0.858 1.265 -0.735
H -0.541 -0.109 -2.304
H -1.836 -0.104 -1.124
H -0.612 -2.202 -1.248
H -0.375 -2.739 1.026
H -1.731 -1.624 0.847
H -0.300 0.006 1.599
H 1.603 -2.581 -0.555
H 1.627 -1.347 -1.813
H 1.687 -0.705 0.908

Rotational constants (GHz): 2.095, 1.154, 1.096

**COCC[C@H](CO)c1ccc(OC)cc1, C12H18O3**

33
C12H18O3
C 3.028 3.663 1.813
O 2.014 2.704 1.611
C 2.545 1.446 1.228
C 1.412 0.471 0.981
C 0.686 0.630 -0.362
C 0.176 2.058 -0.599
O -0.553 2.592 0.490
C -0.399 -0.413 -0.487
C -0.233 -1.505 -1.327
C -1.202 -2.504 -1.443
C -2.371 -2.404 -0.698
O -3.384 -3.314 -0.727
C -3.214 -4.427 -1.580
C -2.558 -1.310 0.149
C -1.586 -0.331 0.254
H 3.615 3.810 0.902
H 3.700 3.355 2.619
H 2.546 4.598 2.085
H 3.196 1.077 2.028
H 3.160 1.568 0.327
H 1.816 -0.542 1.027
H 0.695 0.557 1.800
H 1.414 0.435 -1.157
H -0.495 2.058 -1.458
H 1.025 2.707 -0.835
H 0.111 2.837 1.146
H 0.674 -1.591 -1.913
H -1.030 -3.335 -2.109
H -2.342 -5.016 -1.292
H -4.110 -5.029 -1.469
H -3.112 -4.115 -2.621
H -3.478 -1.247 0.714
H -1.748 0.518 0.903

Rotational constants (GHz): 1.900, 0.231, 0.222